Calculated tautomers (isolated molecules, 298.15 K, from a machine-learned potential, ±0.7 kcal/mol):

tautomer A: tautomer B | ΔH (A to B) (kcal/mol) | ΔG (A to B) (kcal/mol)
C#Cc1cccc(NC(=O)CC(C)C)c1: C#Cc1cccc(NC(O)=CC(C)C)c1 | 24.2 | 24.1
C#Cc1cccc(NC(=O)CC(C)C)c1: C#Cc1cccc(N=C(O)CC(C)C)c1 | 11.0 | 10.9
C#Cc1cccc(NC(=O)CC(F)(F)F)c1: C#Cc1cccc(NC(O)=CC(F)(F)F)c1 | 20.3 | 20.2
C#Cc1cccc(NC(=O)CC(F)(F)F)c1: C#Cc1cccc(N=C(O)CC(F)(F)F)c1 | 10.9 | 11.1
C#Cc1cccc(NC(=O)CC(N)=O)c1: C#Cc1cccc(NC(O)=CC(N)=O)c1 | 9.2 | 9.7
C#Cc1cccc(NC(=O)CC(N)=O)c1: C#Cc1cccc(N=C(O)C=C(N)O)c1 | 20.2 | 21.2
C#Cc1cccc(NC(=O)CC(N)=O)c1: C#Cc1cccc(NC(=O)CC(=N)O)c1 | 14.3 | 14.6
C#Cc1cccc(NC(=O)CC(N)=O)c1: C#Cc1cccc(N=C(O)CC(N)=O)c1 | 12.5 | 12.9